## Geometry, calculated (gas phase, Å, at the energy minimum)

14
C6H5ClO2
O 0.4536 -1.2849 0.4325
O -1.4177 1.0238 -1.3099
C -1.5920 -1.3826 -1.4356
Cl -2.8791 -1.1711 -2.6169
H -1.9720 -1.9466 -0.5867
H -0.1768 1.7083 0.9822
C 2.5934 0.8156 2.3648
H 0.9970 1.6845 -0.2931
C 0.6515 1.1232 0.5776
C -1.0415 -0.0619 -0.9510
C 1.7136 0.9592 1.5566
H 3.3701 0.6883 3.0768
H -0.7881 -1.9650 -1.8797
C 0.0881 -0.1908 0.0826

Structure: C#CCC(=O)C(=O)CCl

31
C10H10FN7O2S
N -3.3889 -0.2987 3.7142
O -4.2401 1.0036 0.5531
H 2.2326 -2.1391 -2.1314
H -1.3076 0.7527 -3.1492
H 6.1562 0.6160 -0.6403
H 3.3335 -1.4998 -3.3844
H 5.2194 2.0336 -1.0925
H -1.9425 -0.4797 2.1139
H 3.0041 -0.4363 -0.6642
C -1.5551 -0.0562 0.1218
N -2.3377 -0.0645 1.2828
N 0.5914 -0.6694 -0.7731
C -3.5771 0.4605 1.3898
C 2.6795 -1.2456 -2.5552
H 4.5949 0.9181 0.1428
F 0.1160 -1.0826 1.3835
O 4.9344 0.2458 -3.0541
N 3.4402 -0.5595 -1.5610
C 4.5098 0.2138 -1.9144
N -4.0788 0.2912 2.7376
S 1.3491 -0.2600 -3.3107
N -5.2783 0.7222 3.1111
N -5.3934 0.4120 4.3696
C 5.1465 0.9916 -0.7916
C -1.9346 0.4480 -1.1219
H -2.9132 0.8791 -1.2518
C 0.2217 -0.1904 -1.9692
H -4.0325 -0.5817 5.7033
C -1.0361 0.3775 -2.1738
C -4.2370 -0.2069 4.7179
C -0.2766 -0.5953 0.1974

Structure: CC(=O)NCSc1ccc(NC(=O)n2ncnn2)c(F)n1

28
C14H13F
C 0.6161 -1.6225 0.1678
H 1.6773 1.7457 1.6371
C 2.6371 -0.7888 -1.5556
H -1.8278 1.3906 1.4591
C 1.8518 0.1449 -0.8901
H 2.0364 1.1976 -1.0474
C 2.3915 -2.1312 -1.3384
C -2.9072 -1.2653 -0.0257
H -4.6069 -1.8697 -1.1141
H 0.5090 3.7765 2.3787
C -2.1492 -0.4174 0.3865
F 3.1507 -3.0415 -1.9720
C 0.0065 0.7589 0.6761
H -1.0187 3.2710 1.5366
C 0.7439 1.9664 1.1349
H -3.2473 -2.9910 -1.1830
C -1.3204 0.6271 0.8844
H 1.2517 -3.6270 -0.3260
C -3.7931 -2.3053 -0.5370
C 0.7831 3.1964 0.2523
H -4.2277 -2.8791 0.2801
H 3.4279 -0.4893 -2.2270
C 0.0584 3.2281 1.5662
H 1.7169 3.7309 0.1627
H 0.1761 3.1661 -0.6405
H -0.1558 -1.9496 0.8481
C 1.3978 -2.5686 -0.4820
C 0.8219 -0.2538 -0.0316

Structure: CC#C/C=C(\c1ccc(F)cc1)C1CC1

27
C8H13NO4S
C -0.4562 -0.2535 -0.5822
H 0.7176 -0.2069 2.2565
O -0.6621 -1.2456 0.0622
C -1.4746 1.1390 1.0350
H 3.8211 -2.8416 -1.3724
H -4.0606 0.7490 1.7528
H 1.7959 1.1308 2.7445
H 0.5763 -2.1960 -2.5772
C -2.6511 2.0320 0.8546
C 2.7452 -2.9569 -1.4599
H 2.5025 -3.4668 -2.3894
O -0.8144 0.9922 -0.2237
H 1.4228 0.8834 1.0205
C -3.8691 1.7021 1.2782
S -0.3437 1.9294 2.2548
H -1.7441 0.1631 1.4383
H -0.5399 -0.1329 -2.7059
H -2.4480 2.9873 0.3885
H 2.3981 -3.5625 -0.6239
O 0.0561 3.2401 1.6971
C 2.0995 -1.6023 -1.3587
C 1.0374 0.8102 2.0349
N 1.0183 -1.3932 -2.1681
O 2.4985 -0.7315 -0.6064
C 0.2258 -0.2182 -1.9368
H 0.8511 0.6696 -1.9795
H -4.7022 2.3796 1.1661

Structure: C=C[C@@H](OC(=O)CNC(C)=O)[S@@](C)=O